# Computed bond dissociation enthalpies (isolated molecules, 298.15 K, some bonds left out, machine-learned potential, ±0.5 kcal/mol)

## C[Si](C)(CCCO)c1ccccc1

{"bond": "C-C", "radicals_formed": "[CH2]C[Si](C)(C)c1ccccc1 + [CH2]O", "bond_dissociation_enthalpy_kcal_per_mol": 84.5}
{"bond": "C-C", "radicals_formed": "[CH2][Si](C)(C)c1ccccc1 + [CH2]CO", "bond_dissociation_enthalpy_kcal_per_mol": 87.6}
{"bond": "C-Si", "radicals_formed": "[CH3] (methyl radical) + C[Si](CCCO)c1ccccc1", "bond_dissociation_enthalpy_kcal_per_mol": 90.8}
{"bond": "C-Si", "radicals_formed": "C[Si](C)c1ccccc1 + [CH2]CCO", "bond_dissociation_enthalpy_kcal_per_mol": 91.6}
{"bond": "C-H", "radicals_formed": "C[Si](C)(CC[CH]O)c1ccccc1 + [H] (hydrogen atom)", "bond_dissociation_enthalpy_kcal_per_mol": 94.6}
{"bond": "C-O", "radicals_formed": "[CH2]CC[Si](C)(C)c1ccccc1 + [OH] (hydroxyl radical)", "bond_dissociation_enthalpy_kcal_per_mol": 94.8}
{"bond": "C-H", "radicals_formed": "C[Si](C)(C[CH]CO)c1ccccc1 + [H] (hydrogen atom)", "bond_dissociation_enthalpy_kcal_per_mol": 96.4}
{"bond": "C-H", "radicals_formed": "C[Si](C)([CH]CCO)c1ccccc1 + [H] (hydrogen atom)", "bond_dissociation_enthalpy_kcal_per_mol": 96.5}
{"bond": "C-H", "radicals_formed": "[CH2][Si](C)(CCCO)c1ccccc1 + [H] (hydrogen atom)", "bond_dissociation_enthalpy_kcal_per_mol": 100.8}
{"bond": "C-Si", "radicals_formed": "C[Si](C)CCCO + [c]1ccccc1 (phenyl radical)", "bond_dissociation_enthalpy_kcal_per_mol": 103.7}
{"bond": "O-H", "radicals_formed": "C[Si](C)(CCC[O])c1ccccc1 + [H] (hydrogen atom)", "bond_dissociation_enthalpy_kcal_per_mol": 104.9}
{"bond": "C-H", "radicals_formed": "C[Si](C)(CCCO)c1[c]cccc1 + [H] (hydrogen atom)", "bond_dissociation_enthalpy_kcal_per_mol": 110.6}
{"bond": "C-H", "radicals_formed": "C[Si](C)(CCCO)c1c[c]ccc1 + [H] (hydrogen atom)", "bond_dissociation_enthalpy_kcal_per_mol": 112.1}
{"bond": "C-H", "radicals_formed": "C[Si](C)(CCCO)c1cc[c]cc1 + [H] (hydrogen atom)", "bond_dissociation_enthalpy_kcal_per_mol": 112.4}

## C[Si](C)(CCN)C1CC1

{"bond": "C-N", "radicals_formed": "[CH2]C[Si](C)(C)C1CC1 + [NH2] (amino radical)", "bond_dissociation_enthalpy_kcal_per_mol": 83.4}
{"bond": "C-Si", "radicals_formed": "C[Si](C)C1CC1 + [CH2]CN", "bond_dissociation_enthalpy_kcal_per_mol": 90.4}
{"bond": "C-H", "radicals_formed": "C[Si](C)(C[CH]N)C1CC1 + [H] (hydrogen atom)", "bond_dissociation_enthalpy_kcal_per_mol": 91.0}
{"bond": "C-Si", "radicals_formed": "[CH3] (methyl radical) + C[Si](CCN)C1CC1", "bond_dissociation_enthalpy_kcal_per_mol": 92.5}
{"bond": "C-H", "radicals_formed": "C[Si](C)([CH]CN)C1CC1 + [H] (hydrogen atom)", "bond_dissociation_enthalpy_kcal_per_mol": 97.2}
{"bond": "C-Si", "radicals_formed": "C[Si](C)CCN + [CH]1CC1", "bond_dissociation_enthalpy_kcal_per_mol": 99.5}
{"bond": "N-H", "radicals_formed": "C[Si](C)(CC[NH])C1CC1 + [H] (hydrogen atom)", "bond_dissociation_enthalpy_kcal_per_mol": 100.2}
{"bond": "C-H", "radicals_formed": "[CH2][Si](C)(CCN)C1CC1 + [H] (hydrogen atom)", "bond_dissociation_enthalpy_kcal_per_mol": 101.2}
{"bond": "C-H", "radicals_formed": "C[Si](C)(CCN)[C]1CC1 + [H] (hydrogen atom)", "bond_dissociation_enthalpy_kcal_per_mol": 102.5}
{"bond": "C-H", "radicals_formed": "C[Si](C)(CCN)C1[CH]C1 + [H] (hydrogen atom)", "bond_dissociation_enthalpy_kcal_per_mol": 107.2}

## C[Si](C)(CCc1nnno1)CS(=O)(=O)NC12CCCSC1CC2

{"bond": "N-S", "radicals_formed": "C[Si](C)(CCc1nnno1)C[S](=O)=O + [NH]C12CCCSC1CC2", "bond_dissociation_enthalpy_kcal_per_mol": 71.3}
{"bond": "C-S", "radicals_formed": "[CH2][Si](C)(C)CCc1nnno1 + O=[S](=O)NC12CCCSC1CC2", "bond_dissociation_enthalpy_kcal_per_mol": 73.8}
{"bond": "C-C", "radicals_formed": "[CH2][Si](C)(C)CS(=O)(=O)NC12CCCSC1CC2 + [CH2]c1nnno1", "bond_dissociation_enthalpy_kcal_per_mol": 82.5}
{"bond": "C-N", "radicals_formed": "C[Si](C)(CCc1nnno1)CS([NH])(=O)=O + C1CSC2CC[C]2C1", "bond_dissociation_enthalpy_kcal_per_mol": 86.7}
{"bond": "C-Si", "radicals_formed": "[CH3] (methyl radical) + C[Si](CCc1nnno1)CS(=O)(=O)NC12CCCSC1CC2", "bond_dissociation_enthalpy_kcal_per_mol": 90.0}
{"bond": "C-H", "radicals_formed": "C[Si](C)(C[CH]c1nnno1)CS(=O)(=O)NC12CCCSC1CC2 + [H] (hydrogen atom)", "bond_dissociation_enthalpy_kcal_per_mol": 90.4}
{"bond": "C-H", "radicals_formed": "C[Si](C)(CCc1nnno1)CS(=O)(=O)NC12CC[CH]SC1CC2 + [H] (hydrogen atom)", "bond_dissociation_enthalpy_kcal_per_mol": 90.6}
{"bond": "C-Si", "radicals_formed": "C[Si](C)CS(=O)(=O)NC12CCCSC1CC2 + [CH2]Cc1nnno1", "bond_dissociation_enthalpy_kcal_per_mol": 91.2}
{"bond": "C-H", "radicals_formed": "C[Si](C)(CCc1nnno1)CS(=O)(=O)NC12CCCS[C]1CC2 + [H] (hydrogen atom)", "bond_dissociation_enthalpy_kcal_per_mol": 93.5}
{"bond": "C-Si", "radicals_formed": "C[Si](C)CCc1nnno1 + [CH2]S(=O)(=O)NC12CCCSC1CC2", "bond_dissociation_enthalpy_kcal_per_mol": 94.7}
{"bond": "C-H", "radicals_formed": "C[Si](C)([CH]Cc1nnno1)CS(=O)(=O)NC12CCCSC1CC2 + [H] (hydrogen atom)", "bond_dissociation_enthalpy_kcal_per_mol": 94.7}
{"bond": "C-H", "radicals_formed": "C[Si](C)(CCc1nnno1)CS(=O)(=O)NC12C[CH]CSC1CC2 + [H] (hydrogen atom)", "bond_dissociation_enthalpy_kcal_per_mol": 95.3}
{"bond": "C-H", "radicals_formed": "C[Si](C)([CH]S(=O)(=O)NC12CCCSC1CC2)CCc1nnno1 + [H] (hydrogen atom)", "bond_dissociation_enthalpy_kcal_per_mol": 97.0}
{"bond": "C-H", "radicals_formed": "C[Si](C)(CCc1nnno1)CS(=O)(=O)NC12[CH]CCSC1CC2 + [H] (hydrogen atom)", "bond_dissociation_enthalpy_kcal_per_mol": 98.2}
{"bond": "N-H", "radicals_formed": "C[Si](C)(CCc1nnno1)CS(=O)(=O)[N]C12CCCSC1CC2 + [H] (hydrogen atom)", "bond_dissociation_enthalpy_kcal_per_mol": 98.5}
{"bond": "C-H", "radicals_formed": "C[Si](C)(CCc1nnno1)CS(=O)(=O)NC12C[CH]C1SCCC2 + [H] (hydrogen atom)", "bond_dissociation_enthalpy_kcal_per_mol": 100.0}
{"bond": "C-H", "radicals_formed": "C[Si](C)(CCc1nnno1)CS(=O)(=O)NC12[CH]CC1SCCC2 + [H] (hydrogen atom)", "bond_dissociation_enthalpy_kcal_per_mol": 101.0}
{"bond": "C-H", "radicals_formed": "[CH2][Si](C)(CCc1nnno1)CS(=O)(=O)NC12CCCSC1CC2 + [H] (hydrogen atom)", "bond_dissociation_enthalpy_kcal_per_mol": 101.3}

## C[Si](C)(CNO)C1CC1

{"bond": "N-O", "radicals_formed": "C[Si](C)(C[NH])C1CC1 + [OH] (hydroxyl radical)", "bond_dissociation_enthalpy_kcal_per_mol": 59.8}
{"bond": "O-H", "radicals_formed": "C[Si](C)(CN[O])C1CC1 + [H] (hydrogen atom)", "bond_dissociation_enthalpy_kcal_per_mol": 74.5}
{"bond": "N-H", "radicals_formed": "C[Si](C)(C[N]O)C1CC1 + [H] (hydrogen atom)", "bond_dissociation_enthalpy_kcal_per_mol": 79.5}
{"bond": "C-Si", "radicals_formed": "C[Si](C)C1CC1 + [CH2]NO", "bond_dissociation_enthalpy_kcal_per_mol": 84.4}
{"bond": "C-H", "radicals_formed": "C[Si](C)([CH]NO)C1CC1 + [H] (hydrogen atom)", "bond_dissociation_enthalpy_kcal_per_mol": 89.6}
{"bond": "C-Si", "radicals_formed": "[CH3] (methyl radical) + C[Si](CNO)C1CC1", "bond_dissociation_enthalpy_kcal_per_mol": 92.7}
{"bond": "C-Si", "radicals_formed": "C[Si](C)CNO + [CH]1CC1", "bond_dissociation_enthalpy_kcal_per_mol": 100.2}
{"bond": "C-H", "radicals_formed": "[CH2][Si](C)(CNO)C1CC1 + [H] (hydrogen atom)", "bond_dissociation_enthalpy_kcal_per_mol": 101.4}
{"bond": "C-H", "radicals_formed": "C[Si](C)(CNO)[C]1CC1 + [H] (hydrogen atom)", "bond_dissociation_enthalpy_kcal_per_mol": 102.3}
{"bond": "C-H", "radicals_formed": "C[Si](C)(CNO)C1[CH]C1 + [H] (hydrogen atom)", "bond_dissociation_enthalpy_kcal_per_mol": 107.6}